**Conformers (calculated, isolated molecules, atoms numbered as in the SMILES, hydrogens last, ±0.1 kcal/mol)**

O=C(O)c1c[nH]c(C(=O)O)n1:

conformer: shape | ΔE (kcal/mol)
1: O1-C2-O3-H12 0°; O1-C2-C4-C5 0°; N6-C7-C8-O9 0°; C7-C8-O10-H15 0°; hydrogen bond O10-H···N11 2.19 Å | 0.00
2: O1-C2-O3-H12 180°; O1-C2-C4-C5 0°; N6-C7-C8-O9 0°; C7-C8-O10-H15 0°; hydrogen bond O3-H···N11 2.16 Å; hydrogen bond O10-H···N11 2.24 Å | 0.31
3: O1-C2-O3-H12 0°; O1-C2-C4-C5 -180°; N6-C7-C8-O9 0°; C7-C8-O10-H15 0°; hydrogen bond O10-H···N11 2.19 Å | 0.50
4: O1-C2-O3-H12 0°; O1-C2-C4-C5 0°; N6-C7-C8-O9 0°; C7-C8-O10-H15 180° | 2.14
5: O1-C2-O3-H12 180°; O1-C2-C4-C5 0°; N6-C7-C8-O9 180°; C7-C8-O10-H15 180°; hydrogen bond O3-H···N11 2.12 Å | 2.33

CC(C)(C)[C@H]1[C@H](NO)CC[C@]1(C)/C(O)=N\O:

1: C1-C2-C5-C6 179°; C5-C6-N7-O8 164°; C6-N7-O8-H29 126°; C10-C11-C13-O14 121°; C11-C13-O14-H37 -178° | 0.00
2: C1-C2-C5-C6 -163°; C5-C6-N7-O8 -69°; C6-N7-O8-H29 118°; C10-C11-C13-O14 117°; C11-C13-O14-H37 -178° | 0.69
3: C1-C2-C5-C6 -166°; C5-C6-N7-O8 -171°; C6-N7-O8-H29 -127°; C10-C11-C13-O14 123°; C11-C13-O14-H37 -179° | 0.97
4: C1-C2-C5-C6 61°; C5-C6-N7-O8 165°; C6-N7-O8-H29 127°; C10-C11-C13-O14 -114°; C11-C13-O14-H37 176° | 1.46
5: C1-C2-C5-C6 -35°; C5-C6-N7-O8 176°; C6-N7-O8-H29 124°; C10-C11-C13-O14 119°; C11-C13-O14-H37 -179° | 2.28

CC(C)(C)[C@H]1[C@H](NO)CC[C@@]1(C)/C(O)=N/O:

1: C1-C2-C5-C6 -167°; C5-C6-N7-O8 -66°; C6-N7-O8-H29 120°; C10-C11-C13-O14 44°; C11-C13-O14-H37 -179°; hydrogen bond O14-H···O16 1.90 Å | 0.00
2: C1-C2-C5-C6 -59°; C5-C6-N7-O8 77°; C6-N7-O8-H29 -127°; C10-C11-C13-O14 -165°; C11-C13-O14-H37 180°; hydrogen bond O14-H···O16 1.92 Å | 0.40
3: C1-C2-C5-C6 -166°; C5-C6-N7-O8 -67°; C6-N7-O8-H29 119°; C10-C11-C13-O14 -155°; C11-C13-O14-H37 -179°; hydrogen bond O14-H···O16 1.91 Å | 0.74
4: C1-C2-C5-C6 175°; C5-C6-N7-O8 -54°; C6-N7-O8-H29 -127°; C10-C11-C13-O14 -159°; C11-C13-O14-H37 179°; hydrogen bond O14-H···O16 1.91 Å | 0.85
5: C1-C2-C5-C6 176°; C5-C6-N7-O8 -175°; C6-N7-O8-H29 -126°; C10-C11-C13-O14 -161°; C11-C13-O14-H37 180°; hydrogen bond O14-H···O16 1.92 Å | 0.99